Bond lengths and angles, computed (gas phase, atoms numbered as in the SMILES, hydrogens last)

O[C@@H](S)CBr:

| bond | length (Å) |
| --- | --- |
| O1-C2 | 1.397 |
| C2-S3 | 1.825 |
| C2-C4 | 1.516 |
| C4-Br5 | 1.944 |

| angle | value (degrees) |
| --- | --- |
| O1-C2-S3 | 113.4 |
| O1-C2-C4 | 112.7 |
| S3-C2-C4 | 109.3 |
| C2-C4-Br5 | 111.4 |

S/C=C/C=C\[C@@H]1CO1:

| bond | length (Å) |
| --- | --- |
| S1-C2 | 1.745 |
| C2=C3 | 1.342 |
| C3-C4 | 1.450 |
| C4=C5 | 1.344 |
| C5-C6 | 1.470 |
| C6-C7 | 1.466 |
| C7-O8 | 1.424 |
| O8-C6 | 1.439 |

| angle | value (degrees) |
| --- | --- |
| S1-C2-C3 | 127.2 |
| C2-C3-C4 | 121.9 |
| C3-C4-C5 | 126.4 |
| C4-C5-C6 | 125.9 |
| C5-C6-C7 | 120.5 |
| C5-C6-O8 | 115.2 |
| C7-C6-O8 | 58.7 |
| C6-C7-O8 | 59.7 |
| C7-O8-C6 | 61.6 |

N#CCCS(=O)(=O)O:

| bond | length (Å) |
| --- | --- |
| N1#C2 | 1.156 |
| C2-C3 | 1.462 |
| C3-C4 | 1.528 |
| C4-S5 | 1.780 |
| S5=O6 | 1.424 |
| S5=O7 | 1.415 |
| S5-O8 | 1.576 |

| angle | value (degrees) |
| --- | --- |
| N1-C2-C3 | 175.2 |
| C2-C3-C4 | 111.8 |
| C3-C4-S5 | 112.9 |
| C4-S5-O6 | 107.5 |
| C4-S5-O7 | 107.8 |
| C4-S5-O8 | 102.9 |
| O6-S5-O7 | 122.2 |
| O6-S5-O8 | 109.1 |
| O7-S5-O8 | 105.7 |

CC(C)(C)[C@@H]1CCc2nnsc21:

| bond | length (Å) |
| --- | --- |
| C1-C2 | 1.528 |
| C2-C3 | 1.528 |
| C2-C4 | 1.527 |
| C2-C5 | 1.542 |
| C5-C6 | 1.557 |
| C6-C7 | 1.547 |
| C7-C8 | 1.495 |
| C8:N9 | 1.357 |
| N9:N10 | 1.287 |
| N10:S11 | 1.707 |
| S11:C12 | 1.684 |
| C12-C5 | 1.504 |
| C12:C8 | 1.368 |

| angle | value (degrees) |
| --- | --- |
| C1-C2-C3 | 108.7 |
| C1-C2-C4 | 109.7 |
| C1-C2-C5 | 108.6 |
| C3-C2-C4 | 108.9 |
| C3-C2-C5 | 108.9 |
| C4-C2-C5 | 111.9 |
| C2-C5-C6 | 115.5 |
| C2-C5-C12 | 116.4 |
| C6-C5-C12 | 100.9 |
| C5-C6-C7 | 107.8 |
| C6-C7-C8 | 101.4 |
| C7-C8-N9 | 131.9 |
| C7-C8-C12 | 112.4 |
| N9-C8-C12 | 115.7 |

CC(C)C[Si](C)(C)[C@@H]1[C@H](C(F)(F)F)O[C@@H]([Si](C)(C)C)C[C@@H]1O:

| bond | length (Å) |
| --- | --- |
| C1-C2 | 1.524 |
| C2-C3 | 1.525 |
| C2-C4 | 1.535 |
| C4-Si5 | 1.884 |
| Si5-C6 | 1.873 |
| Si5-C7 | 1.867 |
| Si5-C8 | 1.912 |
| C8-C9 | 1.538 |
| C9-C10 | 1.531 |
| C10-F11 | 1.329 |
| C10-F12 | 1.340 |
| C10-F13 | 1.350 |
| C9-O14 | 1.410 |
| O14-C15 | 1.443 |
| C15-Si16 | 1.895 |
| Si16-C17 | 1.868 |
| Si16-C18 | 1.865 |
| Si16-C19 | 1.863 |
| C15-C20 | 1.517 |
| C20-C21 | 1.526 |
| C21-O22 | 1.422 |
| C21-C8 | 1.540 |

| angle | value (degrees) |
| --- | --- |
| C1-C2-C3 | 110.0 |
| C1-C2-C4 | 112.1 |
| C3-C2-C4 | 110.4 |
| C2-C4-Si5 | 117.4 |
| C4-Si5-C6 | 111.1 |
| C4-Si5-C7 | 111.4 |
| C4-Si5-C8 | 106.3 |
| C6-Si5-C7 | 108.0 |
| C6-Si5-C8 | 103.7 |
| C7-Si5-C8 | 116.2 |
| Si5-C8-C9 | 120.5 |
| Si5-C8-C21 | 112.2 |
| C9-C8-C21 | 114.2 |
| C8-C9-C10 | 116.9 |